Calculated geometry and vibrations (gas phase, Å, at the energy minimum)

CC[C@@H]1CC[C@@H](C(F)(F)F)[C@@H](CN)C1, C10H18F3N

32
C10H18F3N
C 0.6561 3.2278 -1.8053
C 0.0530 2.6731 -0.5217
C 0.1572 1.1567 -0.3853
C -0.6036 0.4215 -1.4861
C -0.5541 -1.0917 -1.3044
C -1.0619 -1.4870 0.0821
C -1.1435 -2.9903 0.2123
F -1.4252 -3.3757 1.4659
F -0.0101 -3.6155 -0.1414
F -2.1116 -3.4887 -0.5725
C -0.2778 -0.7965 1.2100
C 1.1629 -1.2910 1.3556
N 1.8457 -0.5419 2.4118
C -0.3588 0.7161 0.9824
H 0.6387 4.3167 -1.8058
H 1.6943 2.9111 -1.9136
H 0.1114 2.8911 -2.6862
H -1.0012 2.9593 -0.4553
H 0.5506 3.1292 0.3374
H 1.2174 0.8875 -0.4606
H -1.6476 0.7550 -1.4707
H -0.2045 0.6771 -2.4679
H 0.4707 -1.4441 -1.4317
H -1.1547 -1.5841 -2.0698
H -2.1006 -1.1551 0.1715
H -0.7876 -1.0220 2.1516
H 1.7152 -1.1311 0.4293
H 1.1548 -2.3680 1.5389
H 2.8065 -0.8478 2.4855
H 1.4152 -0.7421 3.3065
H -1.4062 1.0258 1.0705
H 0.1994 1.2245 1.7670

Harmonic vibrations (cm^-1): 51, 56, 82, 98, 137, 152, 176, 201, 226, 242, 246, 284, 295, 329, 376, 394, 427, 448, 502, 524, 563, 589, 639, 715, 765, 786, 822, 844, 881, 894, 925, 937, 983, 990, 1014, 1044, 1061, 1082, 1101, 1105, 1116, 1121, 1147, 1169, 1186, 1214, 1232, 1262, 1274, 1292, 1305, 1311, 1328, 1345, 1353, 1364, 1370, 1382, 1392, 1405, 1413, 1418, 1426, 1444, 1481, 1494, 1497, 1507, 1510, 1516, 1525, 1660, 2997, 3006, 3011, 3020, 3026, 3031, 3036, 3039, 3050, 3060, 3083, 3086, 3098, 3103, 3109, 3118, 3495, 3582
Zero-point energy: 175.0 kcal/mol
Entropy at 298.15 K (vibrations below 60 cm^-1 counted as 60): 499.2 J/(mol K)
Rotational constants (GHz): 1.068, 0.416, 0.341

CC[C@@H]1CC[C@@H](C(F)(F)F)[C@H](CN)C1, C10H18F3N

32
C10H18F3N
C -2.1501 2.6989 -1.3430
C -2.3274 1.1985 -1.1526
C -1.0194 0.4216 -1.0414
C -1.2803 -1.0783 -0.9966
C 0.0077 -1.8791 -0.8795
C 0.8176 -1.4628 0.3520
C 2.0764 -2.3000 0.4286
F 1.8202 -3.6040 0.2447
F 2.6968 -2.2087 1.6133
F 2.9752 -1.9488 -0.5074
C 1.1059 0.0458 0.3240
C 1.8779 0.5640 1.5375
N 1.1580 0.2906 2.7825
C -0.2081 0.8178 0.1863
H -1.5173 2.9082 -2.2064
H -3.1095 3.1871 -1.5077
H -1.6909 3.1657 -0.4730
H -2.9258 1.0079 -0.2565
H -2.8972 0.7952 -1.9934
H -0.4164 0.6365 -1.9332
H -1.9238 -1.2963 -0.1375
H -1.8277 -1.3901 -1.8884
H 0.6165 -1.7206 -1.7742
H -0.2174 -2.9430 -0.8302
H 0.2562 -1.6916 1.2608
H 1.7135 0.2538 -0.5630
H 2.8512 0.0844 1.5970
H 2.0615 1.6329 1.3787
H 1.7967 0.2778 3.5641
H 0.4786 1.0132 2.9729
H 0.0244 1.8850 0.1654
H -0.8228 0.6381 1.0760

Harmonic vibrations (cm^-1): 45, 55, 86, 100, 119, 153, 182, 191, 227, 235, 252, 275, 287, 341, 390, 410, 446, 455, 467, 510, 560, 571, 627, 708, 776, 795, 833, 854, 876, 898, 920, 931, 978, 995, 1007, 1034, 1064, 1075, 1093, 1108, 1125, 1133, 1150, 1169, 1188, 1216, 1230, 1254, 1272, 1286, 1303, 1306, 1320, 1334, 1339, 1368, 1375, 1380, 1393, 1401, 1413, 1418, 1426, 1429, 1486, 1494, 1500, 1507, 1509, 1516, 1518, 1662, 2986, 2990, 3006, 3012, 3020, 3027, 3033, 3038, 3057, 3066, 3068, 3073, 3106, 3110, 3119, 3122, 3525, 3610
Zero-point energy: 174.9 kcal/mol
Entropy at 298.15 K (vibrations below 60 cm^-1 counted as 60): 499.7 J/(mol K)
Rotational constants (GHz): 1.107, 0.417, 0.342

CC[C@@H]1CC[C@H](C(F)(F)F)[C@@H](CN)C1, C10H18F3N

32
C10H18F3N
C 3.4780 1.1613 -0.1087
C 2.4164 0.5012 0.7607
C 1.1096 0.1928 0.0350
C 0.4150 1.4544 -0.4701
C -0.9136 1.1354 -1.1504
C -1.8680 0.2967 -0.2919
C -2.5911 1.1336 0.7403
F -1.7862 1.6865 1.6588
F -3.4962 0.4052 1.4124
F -3.2635 2.1412 0.1631
C -1.1757 -0.9287 0.3282
C -1.0528 -2.0246 -0.7333
N -0.4865 -3.2403 -0.1576
C 0.1731 -0.5793 0.9619
H 4.4038 1.3010 0.4476
H 3.7031 0.5463 -0.9813
H 3.1585 2.1401 -0.4636
H 2.1938 1.1396 1.6210
H 2.8130 -0.4331 1.1653
H 1.3490 -0.4370 -0.8310
H 0.2555 2.1311 0.3730
H 1.0498 1.9812 -1.1836
H -0.7123 0.5681 -2.0617
H -1.4147 2.0511 -1.4643
H -2.6820 -0.0554 -0.9316
H -1.8291 -1.3279 1.1099
H -2.0431 -2.1785 -1.1802
H -0.3895 -1.6997 -1.5359
H -1.1332 -3.6436 0.5085
H -0.3387 -3.9356 -0.8760
H 0.6518 -1.5060 1.2778
H 0.0056 0.0228 1.8578

Harmonic vibrations (cm^-1): 48, 52, 73, 90, 145, 154, 178, 205, 235, 240, 274, 284, 304, 336, 359, 385, 437, 466, 488, 526, 565, 591, 650, 725, 767, 804, 827, 833, 861, 893, 917, 936, 980, 990, 1004, 1039, 1057, 1079, 1100, 1109, 1118, 1134, 1152, 1165, 1181, 1201, 1234, 1237, 1273, 1294, 1314, 1322, 1323, 1343, 1351, 1356, 1381, 1391, 1397, 1404, 1412, 1418, 1429, 1441, 1486, 1496, 1499, 1506, 1510, 1516, 1521, 1660, 2975, 2992, 3018, 3027, 3035, 3037, 3039, 3048, 3049, 3059, 3076, 3086, 3096, 3099, 3108, 3118, 3501, 3590
Zero-point energy: 175.0 kcal/mol
Entropy at 298.15 K (vibrations below 60 cm^-1 counted as 60): 498.6 J/(mol K)
Rotational constants (GHz): 0.834, 0.501, 0.376